Computed conformers of C1CN[C@@]23CNCC[C@@H]2CNCC[C@@H]3C1 (gas phase, atoms numbered as in the SMILES, hydrogens last, ±0.1 kcal/mol)

conformer: shape | energy above the lowest (kcal/mol)
1: C5 on C4 axial; C9 on C4 equatorial; C13 on C14 equatorial; N3 on C4 axial; C14 on C4 equatorial; C10 on C9 axial | 0.00
2: differs in other angles | 3.05
3: differs in other angles | 3.82
4: differs in other angles | 7.83